Relaxed molecules: calculated positions (Å); atoms in the order of the SMILES, hydrogens last

CCCSC(=O)C[Si](C)(C)C

Bonds of each atom but hydrogen, with their lengths:
C1: C2 1.521, H12 1.088, H13 1.092, H14 1.090
C2: C1 1.521, C3 1.522, H15 1.091, H16 1.093
C3: C2 1.522, S4 1.806, H17 1.087, H18 1.091
S4: C3 1.806, C5 1.779
C5: S4 1.779, O6 1.210, C7 1.492
O6: C5 1.210
C7: C5 1.492, Si8 1.900, H19 1.091, H20 1.093
Si8: C7 1.900, C9 1.862, C10 1.865, C11 1.865
C9: Si8 1.862, H21 1.092, H22 1.091, H23 1.091
C10: Si8 1.865, H24 1.091, H25 1.091, H26 1.090
C11: Si8 1.865, H27 1.091, H28 1.092, H29 1.091

Double bond: C5=O6

{"atoms": ["C", "C", "C", "S", "C", "O", "C", "Si", "C", "C", "C", "H", "H", "H", "H", "H", "H", "H", "H", "H", "H", "H", "H", "H", "H", "H", "H", "H", "H"],
 "positions": [[0.187, -2.717, 2.392], [-1.023, -2.571, 1.482], [-0.77, -3.051, 0.06], [0.458, -2.066, -0.826], [-0.567, -0.694, -1.308], [-1.758, -0.663, -1.095], [0.199, 0.419, -1.942], [0.407, 1.868, -0.731], [-1.258, 2.66, -0.474], [1.608, 3.067, -1.505], [1.078, 1.224, 0.886], [-0.036, -2.372, 3.399], [0.499, -3.761, 2.457], [1.03, -2.138, 2.016], [-1.354, -1.532, 1.446], [-1.859, -3.15, 1.883], [-1.68, -3.017, -0.534], [-0.383, -4.071, 0.053], [1.179, 0.077, -2.277], [-0.368, 0.783, -2.802], [-1.202, 3.462, 0.265], [-1.637, 3.087, -1.404], [-1.982, 1.921, -0.129], [2.584, 2.605, -1.658], [1.749, 3.941, -0.868], [1.247, 3.416, -2.473], [2.027, 0.704, 0.748], [1.242, 2.047, 1.584], [0.383, 0.524, 1.353]]}

N#CCN(C(=O)O)C1CCC1

Bonds of each atom but hydrogen, with their lengths:
N1: C2 1.157
C2: N1 1.157, C3 1.474
C3: C2 1.474, N4 1.448, H12 1.086, H13 1.087
N4: C3 1.448, C5 1.366, C8 1.458
C5: N4 1.366, O6 1.209, O7 1.350
O6: C5 1.209
O7: C5 1.350, H14 0.963
C8: N4 1.458, C9 1.537, C11 1.539, H15 1.094
C9: C8 1.537, C10 1.544, H16 1.089, H17 1.084
C10: C9 1.544, C11 1.544, H18 1.086, H19 1.088
C11: C8 1.539, C10 1.544, H20 1.087, H21 1.090

Double bond: C5=O6
Triple bond: N1#C2

{"atoms": ["N", "C", "C", "N", "C", "O", "O", "C", "C", "C", "C", "H", "H", "H", "H", "H", "H", "H", "H", "H", "H"],
 "positions": [[0.739, 3.5, 0.045], [0.866, 2.505, 0.621], [1.011, 1.205, 1.301], [-0.057, 0.292, 0.95], [-1.124, 0.28, 1.803], [-1.137, 0.756, 2.914], [-2.183, -0.364, 1.268], [-0.189, -0.053, -0.46], [-0.695, -1.448, -0.861], [0.318, -1.405, -2.025], [1.116, -0.359, -1.217], [0.987, 1.36, 2.376], [1.972, 0.78, 1.022], [-2.858, -0.343, 1.954], [-0.753, 0.722, -0.988], [-0.402, -2.181, -0.111], [-1.751, -1.553, -1.083], [0.827, -2.326, -2.293], [-0.121, -0.964, -2.917], [1.608, 0.456, -1.742], [1.826, -0.859, -0.558]]}